# Computed enthalpies of isomers of C10H9NO3 (gas phase, 298.15 K, machine-learned potential, ±0.2 kcal/mol)

{"isomer": "O=[N+]([O-])c1cccc(/C=C/[C@H]2CO2)c1", "enthalpy_above_the_lowest_of_these_kcal_per_mol": 0.0}
{"isomer": "O=[N+]([O-])c1cccc(/C=C\\[C@H]2CO2)c1", "enthalpy_above_the_lowest_of_these_kcal_per_mol": 1.7}